Bond dissociation enthalpies, computed (isolated molecules, 298.15 K, some bonds left out, ±0.02 eV)

C#Cc1cc(C=C)n[nH]1

bond: radicals formed | bond dissociation enthalpy (eV)
N-H: C#CC1=CC(C=C)=N[N]1 + hydrogen atom, [H] | 4.301
C-H: C#Cc1cc([C]=C)n[nH]1 + hydrogen atom, [H] | 4.674
C-H: [CH]=Cc1cc(C#C)[nH]n1 + hydrogen atom, [H] | 4.836
C-H: C#Cc1[c]c(C=C)n[nH]1 + hydrogen atom, [H] | 5.248
C-C: C#Cc1c[c]n[nH]1 + vinyl radical, [CH]=C | 5.306
C-C: [C]#C + C=Cc1c[c][nH]n1 | 6.337

C#Cc1cc(C=O)n[nH]1

C-H: C#Cc1cc([C]=O)n[nH]1 + hydrogen atom, [H] | 4.004
C-C: C#Cc1c[c]n[nH]1 + formyl radical, [CH]=O | 4.501
N-H: C#CC1=CC(C=O)=N[N]1 + hydrogen atom, [H] | 4.629
C-H: C#Cc1[c]c(C=O)n[nH]1 + hydrogen atom, [H] | 5.326
C-H: [C]#Cc1cc(C=O)n[nH]1 + hydrogen atom, [H] | 5.657
C-C: [C]#C + O=Cc1c[c][nH]n1 | 6.335

C#Cc1cc(CN)n[nH]1

C-N: C#Cc1cc([CH2])n[nH]1 + amino radical, [NH2] | 3.273
C-H: C#Cc1cc([CH]N)n[nH]1 + hydrogen atom, [H] | 3.517
N-H: C#Cc1cc(C[NH])n[nH]1 + hydrogen atom, [H] | 4.342
C-C: C#Cc1c[c]n[nH]1 + [CH2]N | 4.400
N-H: C#CC1=CC(CN)=N[N]1 + hydrogen atom, [H] | 4.442
C-H: C#Cc1[c]c(CN)n[nH]1 + hydrogen atom, [H] | 5.261
C-H: [C]#Cc1cc(CN)n[nH]1 + hydrogen atom, [H] | 5.543
C-C: [C]#C + NCc1c[c][nH]n1 | 6.323

C#Cc1cc(CO)[nH]n1

C-O: C#Cc1cc([CH2])[nH]n1 + hydroxyl radical, [OH] | 3.535
C-H: C#Cc1cc([CH]O)[nH]n1 + hydrogen atom, [H] | 3.665
N-H: C#CC1=N[N]C(CO)=C1 + hydrogen atom, [H] | 4.462
O-H: C#Cc1cc(C[O])[nH]n1 + hydrogen atom, [H] | 4.576
C-C: C#Cc1c[c][nH]n1 + [CH2]O | 4.650
C-H: C#Cc1[c]c(CO)[nH]n1 + hydrogen atom, [H] | 5.260
C-H: [C]#Cc1cc(CO)[nH]n1 + hydrogen atom, [H] | 5.671
C-C: [C]#C + OCc1c[c]n[nH]1 | 6.221

C#Cc1cc(N(C)C)[nH]n1

C-N: C#Cc1cc([N]C)[nH]n1 + methyl radical, [CH3] | 2.852
N-H: C#CC1=N[N]C(N(C)C)=C1 + hydrogen atom, [H] | 3.717
C-H: C#Cc1cc(N([CH2])C)[nH]n1 + hydrogen atom, [H] | 3.967
C-N: C#Cc1c[c][nH]n1 + C[N]C | 4.408
C-H: C#Cc1[c]c(N(C)C)[nH]n1 + hydrogen atom, [H] | 5.252
C-H: [C]#Cc1cc(N(C)C)[nH]n1 + hydrogen atom, [H] | 5.628
C-C: [C]#C + CN(C)c1c[c]n[nH]1 | 6.198

C#Cc1cc(N(C)C)n[nH]1

C-N: C#Cc1cc([N]C)n[nH]1 + methyl radical, [CH3] | 3.106
N-H: C#CC1=CC(N(C)C)=N[N]1 + hydrogen atom, [H] | 3.846
C-H: C#Cc1cc(N([CH2])C)n[nH]1 + hydrogen atom, [H] | 3.968
C-N: C#Cc1c[c]n[nH]1 + C[N]C | 4.418
C-H: C#Cc1[c]c(N(C)C)n[nH]1 + hydrogen atom, [H] | 5.233
C-H: [C]#Cc1cc(N(C)C)n[nH]1 + hydrogen atom, [H] | 5.459
C-C: [C]#C + CN(C)c1c[c][nH]n1 | 6.329

C#Cc1cc(N)n[nH]1

N-H: C#Cc1cc([NH])n[nH]1 + hydrogen atom, [H] | 3.949
N-H: C#CC1=CC(N)=N[N]1 + hydrogen atom, [H] | 4.000
C-N: C#Cc1c[c]n[nH]1 + amino radical, [NH2] | 4.744
C-H: C#Cc1[c]c(N)n[nH]1 + hydrogen atom, [H] | 5.265
C-H: [C]#Cc1cc(N)n[nH]1 + hydrogen atom, [H] | 5.502
C-C: [C]#C + Nc1c[c][nH]n1 | 6.329

C#Cc1cc(O)n[nH]1

O-H: C#Cc1cc([O])n[nH]1 + hydrogen atom, [H] | 3.834
N-H: C#CC1=CC(O)=N[N]1 + hydrogen atom, [H] | 4.226
C-O: C#Cc1c[c]n[nH]1 + hydroxyl radical, [OH] | 5.094
C-H: C#Cc1[c]c(O)n[nH]1 + hydrogen atom, [H] | 5.315
C-H: [C]#Cc1cc(O)n[nH]1 + hydrogen atom, [H] | 5.576
C-C: [C]#C + Oc1c[c][nH]n1 | 6.328